Conformers, computed (gas phase, atoms numbered as in the SMILES, hydrogens last, ±0.004 eV)

CS/C=C\[C@@H](N)C=O

conformer: shape | relative energy (eV)
1: C1-S2-C3-C4 -156°; C3-C4-C5-N6 149°; C4-C5-N6-H15 149°; C4-C5-C7-O8 -133° | 0.000
2: C1-S2-C3-C4 -156°; C3-C4-C5-N6 139°; C4-C5-N6-H15 -28°; C4-C5-C7-O8 -112° | 0.024
3: C1-S2-C3-C4 -152°; C3-C4-C5-N6 150°; C4-C5-N6-H15 -176°; C4-C5-C7-O8 -119° | 0.030
4: C1-S2-C3-C4 -154°; C3-C4-C5-N6 -81°; C4-C5-N6-H15 165°; C4-C5-C7-O8 -146° | 0.101

17
CS/C=C\[C@@H](N)C=O conformer 1, 0.000 eV
C -1.0697 1.2849 2.8754
S -0.1041 0.1781 1.8311
C -0.0947 1.1114 0.3512
C 0.0791 0.5840 -0.8659
C 0.2512 -0.8805 -1.1428
N -0.2852 -1.2444 -2.4371
C 1.7240 -1.2336 -1.0766
O 2.2871 -1.9021 -1.9070
H -2.0946 1.3567 2.5224
H -1.0605 0.8599 3.8755
H -0.6104 2.2701 2.9051
H -0.1958 2.1826 0.4765
H 0.1264 1.2343 -1.7296
H -0.1928 -1.4324 -0.2968
H 0.2420 -2.0207 -2.8168
H -1.2567 -1.5071 -2.3715
H 2.2548 -0.8411 -0.1930

17
CS/C=C\[C@@H](N)C=O conformer 2, 0.024 eV
C -2.2503 2.1215 -1.2801
S -0.6371 1.3210 -1.2204
C -1.0525 -0.0994 -0.2915
C -0.1795 -0.8080 0.4351
C 1.2736 -0.4603 0.6211
N 1.7841 -0.6639 1.9590
C 2.0484 -1.3067 -0.3656
O 2.7912 -2.1996 -0.0411
H -2.5704 2.4246 -0.2872
H -2.1364 3.0025 -1.9063
H -2.9863 1.4600 -1.7310
H -2.0835 -0.4225 -0.3721
H -0.5182 -1.7178 0.9174
H 1.4104 0.5830 0.3094
H 1.0543 -0.5736 2.6495
H 2.1970 -1.5855 2.0299
H 1.8550 -1.0752 -1.4261

17
CS/C=C\[C@@H](N)C=O conformer 3, 0.030 eV
C 1.7058 2.5852 1.2305
S 1.4452 1.1717 0.1435
C -0.3023 1.1042 0.1742
C -1.0101 -0.0144 -0.0125
C -0.4208 -1.3759 -0.2437
N -1.2980 -2.4081 0.2721
C -0.1118 -1.5000 -1.7311
O -0.6138 -2.3285 -2.4489
H 1.1780 3.4561 0.8495
H 2.7732 2.7899 1.2298
H 1.3821 2.3596 2.2423
H -0.8042 2.0527 0.3204
H -2.0913 0.0489 -0.0309
H 0.5425 -1.4188 0.2778
H -0.8505 -3.3102 0.1693
H -2.1239 -2.4584 -0.3140
H 0.6000 -0.7541 -2.1284

17
CS/C=C\[C@@H](N)C=O conformer 4, 0.101 eV
C -0.4230 2.4108 -1.7097
S 0.5060 1.1335 -0.8415
C -0.6092 -0.2015 -1.0173
C -0.6781 -1.2405 -0.1766
C 0.1443 -1.3828 1.0736
N 1.4838 -1.8723 0.7861
C 0.1157 -0.1237 1.9365
O 1.0585 0.2393 2.5939
H -0.6405 2.0938 -2.7268
H 0.2114 3.2925 -1.7399
H -1.3432 2.6460 -1.1822
H -1.2249 -0.1791 -1.9085
H -1.3429 -2.0534 -0.4341
H -0.3547 -2.1283 1.7058
H 2.0641 -1.7166 1.6040
H 1.8905 -1.3128 0.0459
H -0.8580 0.3950 1.9911

C=C[P@@H]CC=O

1: C1-C2-P3-C4 136°; C2-P3-C4-C5 57°; P3-C4-C5-O6 -98° | 0.000
2: C1-C2-P3-C4 -114°; C2-P3-C4-C5 59°; P3-C4-C5-O6 104° | 0.059
3: C1-C2-P3-C4 123°; C2-P3-C4-C5 55°; P3-C4-C5-O6 7° | 0.086
4: C1-C2-P3-C4 73°; C2-P3-C4-C5 59°; P3-C4-C5-O6 107° | 0.100
5: C1-C2-P3-C4 -109°; C2-P3-C4-C5 -74°; P3-C4-C5-O6 11° | 0.107

13
C=C[P@@H]CC=O conformer 1, 0.000 eV
C -1.3126 -0.5902 2.0686
C -0.4450 -0.5438 1.0549
P -1.0514 -0.2962 -0.6372
C 0.1894 0.9503 -1.2608
C 1.5724 0.4076 -1.1247
O 2.3198 0.6653 -0.2103
H -2.3768 -0.4837 1.9023
H -0.9813 -0.7371 3.0876
H 0.6182 -0.6364 1.2461
H -0.4240 -1.4181 -1.2348
H 0.0729 1.8637 -0.6810
H -0.0512 1.1376 -2.3074
H 1.8696 -0.3190 -1.9032

13
C=C[P@@H]CC=O conformer 2, 0.059 eV
C 1.9254 0.5046 0.9804
C 1.2970 -0.5159 0.3913
P 0.5408 -0.4787 -1.2560
C -1.2619 -0.6672 -0.8256
C -1.7380 0.4298 0.0719
O -2.4158 1.3569 -0.3047
H 1.9427 1.4913 0.5365
H 2.4442 0.3760 1.9206
H 1.3152 -1.4907 0.8698
H 0.5454 0.9249 -1.4138
H -1.3636 -1.6388 -0.3384
H -1.8333 -0.6647 -1.7519
H -1.3979 0.3724 1.1198

13
C=C[P@@H]CC=O conformer 3, 0.086 eV
C 1.5420 1.2746 1.5156
C 0.4708 0.5840 1.1175
P -0.5261 1.1774 -0.2806
C -0.4375 -0.2966 -1.3959
C -0.8772 -1.6298 -0.8485
O -1.4041 -1.8031 0.2220
H 1.8258 2.1980 1.0270
H 2.1578 0.9390 2.3393
H 0.1929 -0.3346 1.6197
H -1.7973 0.8753 0.2536
H 0.5871 -0.3979 -1.7639
H -1.0421 -0.0978 -2.2867
H -0.6920 -2.4886 -1.5192

13
C=C[P@@H]CC=O conformer 4, 0.100 eV
C -1.8821 -0.2969 1.0828
C -1.1120 0.7056 0.6522
P 0.6713 0.7823 1.0242
C 1.3227 -0.5466 -0.1094
C 0.9992 -0.2564 -1.5394
O 1.8158 0.1014 -2.3553
H -1.4734 -1.1196 1.6572
H -2.9415 -0.3274 0.8708
H -1.5618 1.5222 0.1006
H 0.9773 1.8781 0.1896
H 0.8497 -1.4740 0.2164
H 2.4005 -0.6184 0.0244
H -0.0656 -0.3502 -1.8141

Cc1ccc([C@@H](O)/C=C\C(=O)Cl)cc1

1: C4-C5-C6-O7 -42°; C5-C6-O7-H21 -54°; C5-C6-C8-C9 95°; C8-C9-C10-O11 -11° | 0.000
2: C4-C5-C6-O7 -42°; C5-C6-O7-H21 -56°; C5-C6-C8-C9 95°; C8-C9-C10-O11 -10° | 0.000
3: C4-C5-C6-O7 141°; C5-C6-O7-H21 -54°; C5-C6-C8-C9 95°; C8-C9-C10-O11 -10° | 0.001

CCC/C(CC(=O)O)=N\O

1: C1-C2-C3-C4 180°; C2-C3-C4-C5 -95°; C3-C4-C5-C6 -68°; C4-C5-C6-O7 -1°; C5-C6-O8-H20 180° | 0.000
2: C1-C2-C3-C4 63°; C2-C3-C4-C5 76°; C3-C4-C5-C6 69°; C4-C5-C6-O7 3°; C5-C6-O8-H20 -179° | 0.013
3: C1-C2-C3-C4 -60°; C2-C3-C4-C5 104°; C3-C4-C5-C6 67°; C4-C5-C6-O7 1°; C5-C6-O8-H20 -179° | 0.014
4: C1-C2-C3-C4 179°; C2-C3-C4-C5 -94°; C3-C4-C5-C6 -61°; C4-C5-C6-O7 134°; C5-C6-O8-H20 -179° | 0.029
5: C1-C2-C3-C4 180°; C2-C3-C4-C5 -93°; C3-C4-C5-C6 -69°; C4-C5-C6-O7 82°; C5-C6-O8-H20 178° | 0.030

C=CCC=C=Cc1ccc(F)cc1

1: C1-C2-C3-C4 -7°; C2-C3-C4-C5 115°; C5-C6-C7-C8 3° | 0.000
2: C1-C2-C3-C4 116°; C2-C3-C4-C5 114°; C5-C6-C7-C8 176° | 0.004
3: C1-C2-C3-C4 121°; C2-C3-C4-C5 -7°; C5-C6-C7-C8 180° | 0.008
4: C1-C2-C3-C4 -11°; C2-C3-C4-C5 115°; C5-C6-C7-C8 0° | 0.011

C=C/C=C/c1cccc(-c2ccc(F)cc2)c1

1: C1-C2-C3-C4 -180°; C3-C4-C5-C6 -174°; C8-C9-C10-C11 142° | 0.000
2: C1-C2-C3-C4 -180°; C3-C4-C5-C6 3°; C8-C9-C10-C11 39° | 0.000
3: C1-C2-C3-C4 32°; C3-C4-C5-C6 -165°; C8-C9-C10-C11 39° | 0.136
4: C1-C2-C3-C4 33°; C3-C4-C5-C6 17°; C8-C9-C10-C11 38° | 0.138